Computed positions (Å), a relaxed molecule. Atoms in the order of the SMILES, hydrogens last

C/C=C/[C@@H](C=O)B(O)O

Angles: C1–C2–C3 125°, C2–C3–C4 125°, C3–C4–C5 113°, C3–C4–B7 114°, C5–C4–B7 111°, C4–C5–O6 123°, C4–B7–O8 120°, C4–B7–O9 121°, O8–B7–O9 118°

atom x y z
C1 -2.760 -1.023 0.285
C2 -1.453 -0.657 -0.340
C3 -0.569 0.191 0.191
C4 0.763 0.522 -0.406
C5 1.071 1.992 -0.389
O6 2.112 2.461 -0.793
B7 1.982 -0.331 0.222
O8 1.739 -1.516 0.836
O9 3.260 0.083 0.112
H10 -3.589 -0.767 -0.374
H11 -2.901 -0.507 1.233
H12 -2.819 -2.097 0.468
H13 -1.221 -1.114 -1.298
H14 -0.798 0.650 1.151
H15 0.779 0.228 -1.464
H16 0.295 2.655 0.031
H17 0.800 -1.712 0.865
H18 3.306 0.941 -0.329